**Calculated reaction enthalpies from bond strengths (isolated molecules, 298.15 K, bond dissociation enthalpies in kJ/mol, machine-learned potential, ±2 kJ/mol)**

CC(=O)CC(C)OO + hydrogen sulfide (S) → methanethiol (CS) + CC(CC=O)OO: ΔH 53 kJ/mol
  broken: C-C in CC(=O)CC(C)OO 358, S-H in hydrogen sulfide (S) 380
  formed: C-S in methanethiol (CS) 311, C-H in CC(CC=O)OO 374

CC(=O)CCCOO + hydrogen chloride (Cl) → CC(=O)C(Cl)CCOO + hydrogen ([H][H]): ΔH 72 kJ/mol
  broken: C-H in CC(=O)CCCOO 384, Cl-H in hydrogen chloride (Cl) 431
  formed: C-Cl in CC(=O)C(Cl)CCOO 308, H-H in hydrogen ([H][H]) 435